Reaction thermochemistry, calculated (isolated molecules, 298.15 K, from a machine-learned potential, ±2 kJ/mol)

reaction                                           heat of reaction (kJ/mol)  ΔG (kJ/mol)
CS(=O)CC#N + ClCl ⇌ N#CCS(=O)CCl + Cl              -100.6                     -97.9
CS(=O)CC#N + C ⇌ C#N + CCS(C)=O                    23.3                       21.7
C[Si](C)(C)CC#N + ClCl ⇌ C[Si](C)(C)C(Cl)C#N + Cl  -93.4                      -90.8
C[Si](C)(C)CC#N + ClCl ⇌ C[Si](C)(CCl)CC#N + Cl    -105.2                     -102.4
N#CCB(O)O + C ⇌ C#N + CCB(O)O                      58.4                       56.1
N#CCB(O)O + ClCl ⇌ N#CC(Cl)B(O)O + Cl              -83.5                      -81.1